Calculated conformers (isolated molecules, atoms numbered as in the SMILES, hydrogens last, machine-learned potential, ±0.004 eV)

CCC[C@@H]1CCc2nnccc2C1:

conformer: shape, relative energy (eV)
- 1: C1-C2-C3-C4 176°; C2-C3-C4-C5 -177°, 0.000
- 2: C1-C2-C3-C4 -175°; C2-C3-C4-C5 -66°, 0.005
- 3: C1-C2-C3-C4 60°; C2-C3-C4-C5 179°, 0.012
- 4: C1-C2-C3-C4 -59°; C2-C3-C4-C5 -61°, 0.020
- 5: C1-C2-C3-C4 179°; C2-C3-C4-C5 57°, 0.040

CO[C@@H]1C[C@@H]2CC[C@@H](NC(C)=O)O[C@@H]2CN1:

- 1: C1-O2-C3-C4 -167°; C7-C8-N9-C10 -170°; C8-N9-C10-C11 15°, 0.000
- 2: C1-O2-C3-C4 -69°; C7-C8-N9-C10 -170°; C8-N9-C10-C11 14°, 0.017
- 3: C1-O2-C3-C4 -172°; C7-C8-N9-C10 -68°; C8-N9-C10-C11 -169°, 0.030
- 4: C1-O2-C3-C4 -68°; C7-C8-N9-C10 -67°; C8-N9-C10-C11 -172°, 0.051
- 5: C1-O2-C3-C4 54°; C7-C8-N9-C10 -170°; C8-N9-C10-C11 14°, 0.083

CO[C@@H]1C[C@@H]2CC[C@H](NC(C)=O)O[C@@H]2CN1:

- 1: C1-O2-C3-C4 -172°; C7-C8-N9-C10 80°; C8-N9-C10-C11 174°, 0.000
- 2: C1-O2-C3-C4 -172°; C7-C8-N9-C10 81°; C8-N9-C10-C11 173°, 0.000
- 3: C1-O2-C3-C4 -68°; C7-C8-N9-C10 78°; C8-N9-C10-C11 175°, 0.025
- 4: C1-O2-C3-C4 -172°; C7-C8-N9-C10 172°; C8-N9-C10-C11 -19°, 0.056
- 5: C1-O2-C3-C4 72°; C7-C8-N9-C10 80°; C8-N9-C10-C11 174°, 0.114

CO[C@@H]1C[C@H]2CC[C@@H](NC(C)=O)O[C@@H]2CN1:

- 1: C1-O2-C3-C4 -176°; C7-C8-N9-C10 -150°; C8-N9-C10-C11 -174°; O2 on C3 axial; C6 on C5 equatorial; O13 on C14 equatorial; C4 on C5 equatorial; N9 on C8 axial; C15 on C14 equatorial, 0.000
- 2: C1-O2-C3-C4 -75°; C7-C8-N9-C10 -78°; C8-N9-C10-C11 -169°; O2 on C3 axial; C6 on C5 equatorial; O13 on C14 equatorial; C4 on C5 equatorial; N9 on C8 axial; C15 on C14 equatorial, 0.059
- 3: C1-O2-C3-C4 -73°; C7-C8-N9-C10 -83°; C8-N9-C10-C11 -176°, 0.218
- 4: C1-O2-C3-C4 -74°; C7-C8-N9-C10 -81°; C8-N9-C10-C11 14°; O2 on C3 axial; C6 on C5 equatorial; O13 on C14 equatorial; C4 on C5 equatorial; N9 on C8 axial; C15 on C14 equatorial, 0.231

C1CO[C@@H]2CC[C@@H](S[C@@H]3C[C@@H]4CNN[C@H]43)C[C@H]2C1:

- 1: C6-C7-S8-C9 73°; C7-S8-C9-C10 -175°; C5 on C4 equatorial; C16 on C17 equatorial; O3 on C4 equatorial; S8 on C7 equatorial; C18 on C17 equatorial, 0.000
- 2: C6-C7-S8-C9 -178°; C7-S8-C9-C10 159°; C5 on C4 equatorial; C16 on C17 equatorial; O3 on C4 equatorial; S8 on C7 equatorial; C18 on C17 equatorial, 0.006
- 3: C6-C7-S8-C9 -69°; C7-S8-C9-C10 -175°; C5 on C4 equatorial; C16 on C17 equatorial; O3 on C4 equatorial; S8 on C7 equatorial; C18 on C17 equatorial, 0.039
- 4: C6-C7-S8-C9 53°; C7-S8-C9-C10 169°; C5 on C4 equatorial; C16 on C17 equatorial; O3 on C4 equatorial; S8 on C7 equatorial; C18 on C17 equatorial, 0.043
- 5: C6-C7-S8-C9 -173°; C7-S8-C9-C10 -96°; C5 on C4 equatorial; C16 on C17 equatorial; O3 on C4 equatorial; S8 on C7 equatorial; C18 on C17 equatorial, 0.056

C1CO[C@@H]2CC[C@@H](S[C@H]3C[C@@H]4CNN[C@@H]43)C[C@H]2C1:

- 1: C6-C7-S8-C9 -174°; C7-S8-C9-C10 169°; C5 on C4 equatorial; C16 on C17 equatorial; O3 on C4 equatorial; S8 on C7 equatorial; C18 on C17 equatorial, 0.000
- 2: C6-C7-S8-C9 -69°; C7-S8-C9-C10 -171°; C5 on C4 equatorial; C16 on C17 equatorial; O3 on C4 equatorial; S8 on C7 equatorial; C18 on C17 equatorial, 0.014
- 3: C6-C7-S8-C9 -64°; C7-S8-C9-C10 88°; C5 on C4 equatorial; C16 on C17 equatorial; O3 on C4 equatorial; S8 on C7 equatorial; C18 on C17 equatorial, 0.055
- 4: C6-C7-S8-C9 72°; C7-S8-C9-C10 86°; C5 on C4 equatorial; C16 on C17 equatorial; O3 on C4 equatorial; S8 on C7 equatorial; C18 on C17 equatorial, 0.074
- 5: C6-C7-S8-C9 -117°; C7-S8-C9-C10 -54°; C5 on C4 equatorial; C16 on C17 equatorial; O3 on C4 equatorial; S8 on C7 equatorial; C18 on C17 equatorial, 0.108